Conformers (computed, isolated molecules, atoms numbered as in the SMILES, hydrogens last, from a machine-learned potential, ±0.4 kJ/mol):

C[C@@H](CF)c1nnn(/C=N/[C@@]23CCCC[C@H]2CNCCC3)n1:

conformer  shape                                                                                                                                       ΔE (kJ/mol)
1          C1-C2-C3-F4 60°; C1-C2-C5-N6 -177°; N7-N8-C9-N10 -177°; C9-N10-C11-C12 72°; N10 on C11 axial; C21 on C11 equatorial; C17 on C16 equatorial  0.00
2          C1-C2-C3-F4 -61°; C1-C2-C5-N6 -64°; N7-N8-C9-N10 -180°; C9-N10-C11-C12 53°; N10 on C11 axial; C21 on C11 equatorial; C17 on C16 equatorial  7.03
3          C1-C2-C3-F4 -61°; C1-C2-C5-N6 126°; N7-N8-C9-N10 177°; C9-N10-C11-C12 55°; N10 on C11 axial; C21 on C11 equatorial; C17 on C16 equatorial   8.15
4          C1-C2-C3-F4 60°; C1-C2-C5-N6 8°; N7-N8-C9-N10 -179°; C9-N10-C11-C12 57°; N10 on C11 axial; C21 on C11 equatorial; C17 on C16 equatorial     10.13
5          C1-C2-C3-F4 -61°; C1-C2-C5-N6 -57°; N7-N8-C9-N10 3°; C9-N10-C11-C12 57°; N10 on C11 axial; C21 on C11 equatorial; C17 on C16 equatorial     10.60

C[C@@H](CF)c1nnn(/C=N/[C@]23CCCC[C@@H]2CNCCC3)n1:

conformer  shape                                                                                                                                        ΔE (kJ/mol)
1          C1-C2-C3-F4 60°; C1-C2-C5-N6 175°; N7-N8-C9-N10 180°; C9-N10-C11-C12 -77°; N10 on C11 axial; C21 on C11 equatorial; C17 on C16 equatorial    0.00
2          C1-C2-C3-F4 -61°; C1-C2-C5-N6 47°; N7-N8-C9-N10 177°; C9-N10-C11-C12 -106°; N10 on C11 axial; C21 on C11 equatorial; C17 on C16 equatorial   2.95
3          C1-C2-C3-F4 -61°; C1-C2-C5-N6 98°; N7-N8-C9-N10 179°; C9-N10-C11-C12 172°; N10 on C11 axial; C21 on C11 equatorial; C17 on C16 equatorial    4.49
4          C1-C2-C3-F4 -175°; C1-C2-C5-N6 90°; N7-N8-C9-N10 -2°; C9-N10-C11-C12 -75°; N10 on C11 axial; C21 on C11 equatorial; C17 on C16 equatorial    4.69
5          C1-C2-C3-F4 -175°; C1-C2-C5-N6 -69°; N7-N8-C9-N10 -2°; C9-N10-C11-C12 -105°; N10 on C11 axial; C21 on C11 equatorial; C17 on C16 equatorial  6.01